Computed bond strengths (gas phase, 298.15 K, ±0.02 eV):

c1coc(-c2cnco2)c1

| bond | radicals formed | bond dissociation enthalpy (eV) |
| --- | --- | --- |
| C-C | [c]1ccco1 + [c]1cnco1 | 5.897 |
| C-H | [c]1coc(-c2cnco2)c1 + hydrogen atom, [H] | 5.215 |
| C-H | [c]1ccc(-c2cnco2)o1 + hydrogen atom, [H] | 5.225 |
| C-H | [c]1ncoc1-c1ccco1 + hydrogen atom, [H] | 5.202 |
| C-H | [c]1ncc(-c2ccco2)o1 + hydrogen atom, [H] | 5.173 |
| C-H | [c]1ccoc1-c1cnco1 + hydrogen atom, [H] | 5.241 |

c1cocn1

| bond | radicals formed | bond dissociation enthalpy (eV) |
| --- | --- | --- |
| C-H | [c]1cocn1 + hydrogen atom, [H] | 5.168 |
| C-H | [c]1cnco1 + hydrogen atom, [H] | 5.268 |
| C-H | [c]1ncco1 + hydrogen atom, [H] | 5.167 |

c1ncc(C2CCC2)o1

| bond | radicals formed | bond dissociation enthalpy (eV) |
| --- | --- | --- |
| C-C | [c]1cnco1 + [CH]1CCC1 | 5.006 |
| C-H | [c]1ncc(C2CCC2)o1 + hydrogen atom, [H] | 5.137 |
| C-H | [c]1ncoc1C1CCC1 + hydrogen atom, [H] | 5.164 |
| C-H | c1ncc([C]2CCC2)o1 + hydrogen atom, [H] | 3.765 |
| C-H | [CH]1CCC1c1cnco1 + hydrogen atom, [H] | 4.386 |
| C-H | [CH]1CC(c2cnco2)C1 + hydrogen atom, [H] | 4.358 |

Brc1ccc(-c2ccccc2)o1

| bond | radicals formed | bond dissociation enthalpy (eV) |
| --- | --- | --- |
| C-Br | bromine atom, [Br] + [c]1ccc(-c2ccccc2)o1 | 3.740 |
| C-C | Brc1cc[c]o1 + phenyl radical, [c]1ccccc1 | 5.567 |
| C-H | Brc1[c]cc(-c2ccccc2)o1 + hydrogen atom, [H] | 5.252 |
| C-H | Brc1c[c]c(-c2ccccc2)o1 + hydrogen atom, [H] | 5.185 |
| C-H | Brc1ccc(-c2[c]cccc2)o1 + hydrogen atom, [H] | 4.891 |
| C-H | Brc1ccc(-c2c[c]ccc2)o1 + hydrogen atom, [H] | 4.891 |
| C-H | Brc1ccc(-c2cc[c]cc2)o1 + hydrogen atom, [H] | 4.906 |